# Computed bond lengths and angles (gas phase, atoms numbered as in the SMILES, hydrogens last)

## O=[N+]([O-])c1ccc2nc(C(F)(F)F)[nH]c2c1

bond	length (Å)
O1=N2	1.221
N2-O3	1.223
N2-C4	1.469
C4:C5	1.402
C5:C6	1.381
C6:C7	1.397
C7:N8	1.383
N8:C9	1.302
C9-C10	1.501
C10-F11	1.342
C10-F12	1.327
C10-F13	1.326
C9:N14	1.364
N14:C15	1.376
C15:C16	1.389
C16:C4	1.381
C15:C7	1.407

angle	value (degrees)
O1-N2-O3	124.8
O1-N2-C4	117.7
O3-N2-C4	117.6
N2-C4-C5	118.3
N2-C4-C16	117.6
C5-C4-C16	124.1
C4-C5-C6	119.9
C5-C6-C7	117.9
C6-C7-N8	129.4
C6-C7-C15	120.3
N8-C7-C15	110.3
C7-N8-C9	104.0
N8-C9-C10	124.2
N8-C9-N14	114.7

## O=[N+]([O-])c1ccc2nc(S)[nH]c2c1

bond	length (Å)
O1=N2	1.224
N2-O3	1.222
N2-C4	1.466
C4:C5	1.399
C5:C6	1.384
C6:C7	1.395
C7:N8	1.385
N8:C9	1.307
C9-S10	1.743
C9:N11	1.369
N11:C12	1.381
C12:C13	1.384
C13:C4	1.386
C12:C7	1.407

angle	value (degrees)
O1-N2-O3	124.5
O1-N2-C4	117.6
O3-N2-C4	117.8
N2-C4-C5	118.4
N2-C4-C13	117.7
C5-C4-C13	123.9
C4-C5-C6	119.9
C5-C6-C7	118.1
C6-C7-N8	129.4
C6-C7-C12	120.1
N8-C7-C12	110.5
C7-N8-C9	104.4
N8-C9-S10	125.9
N8-C9-N11	113.9

## O=[N+]([O-])c1nc2ccc(-c3ccccc3)cc2[nH]1

bond	length (Å)
O1=N2	1.212
N2-O3	1.231
N2-C4	1.448
C4:N5	1.295
N5:C6	1.385
C6:C7	1.397
C7:C8	1.380
C8:C9	1.417
C9-C10	1.479
C10:C11	1.397
C11:C12	1.389
C12:C13	1.391
C13:C14	1.391
C14:C15	1.389
C9:C16	1.389
C16:C17	1.392
C17:N18	1.376
N18:C4	1.358
C17:C6	1.407
C15:C10	1.397

angle	value (degrees)
O1-N2-O3	126.3
O1-N2-C4	118.4
O3-N2-C4	115.3
N2-C4-N5	125.3
N2-C4-N18	118.6
N5-C4-N18	116.1
C4-N5-C6	103.0
N5-C6-C7	129.4
N5-C6-C17	110.7
C7-C6-C17	119.8
C6-C7-C8	117.6
C7-C8-C9	122.4
C8-C9-C10	119.8
C8-C9-C16	120.3

## O=[N+]([O-])c1nc2ccc(C(F)(F)F)cc2[nH]1

bond	length (Å)
O1=N2	1.230
N2-O3	1.211
N2-C4	1.451
C4:N5	1.295
N5:C6	1.384
C6:C7	1.398
C7:C8	1.378
C8:C9	1.410
C9-C10	1.501
C10-F11	1.339
C10-F12	1.336
C10-F13	1.339
C9:C14	1.381
C14:C15	1.393
C15:N16	1.375
N16:C4	1.357
C15:C6	1.407

angle	value (degrees)
O1-N2-O3	126.6
O1-N2-C4	115.2
O3-N2-C4	118.2
N2-C4-N5	125.2
N2-C4-N16	118.6
N5-C4-N16	116.1
C4-N5-C6	103.0
N5-C6-C7	129.1
N5-C6-C15	110.6
C7-C6-C15	120.3
C6-C7-C8	117.5
C7-C8-C9	121.2
C8-C9-C10	117.5
C8-C9-C14	122.5

## O=[N+]([O-])c1nc2ccc(F)cc2[nH]1

bond	length (Å)
O1=N2	1.212
N2-O3	1.230
N2-C4	1.448
C4:N5	1.294
N5:C6	1.385
C6:C7	1.398
C7:C8	1.380
C8:C9	1.402
C9-F10	1.341
C9:C11	1.376
C11:C12	1.394
C12:N13	1.373
N13:C4	1.360
C12:C6	1.408

angle	value (degrees)
O1-N2-O3	126.4
O1-N2-C4	118.3
O3-N2-C4	115.2
N2-C4-N5	125.4
N2-C4-N13	118.6
N5-C4-N13	116.0
C4-N5-C6	103.1
N5-C6-C7	129.1
N5-C6-C12	110.6
C7-C6-C12	120.2
C6-C7-C8	117.8
C7-C8-C9	120.0
C8-C9-F10	117.5
C8-C9-C11	124.3

## OCc1ccc2nc(C(F)(F)F)[nH]c2c1

bond	length (Å)
O1-C2	1.416
C2-C3	1.509
C3:C4	1.411
C4:C5	1.382
C5:C6	1.397
C6:N7	1.386
N7:C8	1.301
C8-C9	1.499
C9-F10	1.344
C9-F11	1.326
C9-F12	1.331
C8:N13	1.365
N13:C14	1.377
C14:C15	1.393
C15:C3	1.386
C14:C6	1.404

angle	value (degrees)
O1-C2-C3	113.5
C2-C3-C4	119.2
C2-C3-C15	120.0
C4-C3-C15	120.8
C3-C4-C5	122.2
C4-C5-C6	117.6
C5-C6-N7	129.7
C5-C6-C14	119.8
N7-C6-C14	110.5
C6-N7-C8	104.0
N7-C8-C9	124.4
N7-C8-N13	114.6
C9-C8-N13	121.1
C8-C9-F10	109.6